Conformers, computed (isolated molecules, atoms numbered as in the SMILES, hydrogens last, machine-learned potential, ±0.1 kcal/mol)

**CP(C)/C=C/C=C/C=C\Cl**

| conformer | shape | energy above the lowest (kcal/mol) |
| --- | --- | --- |
| 1 | C1-P2-C4-C5 131°; C4-C5-C6-C7 -179°; C6-C7-C8-C9 -180° | 0.00 |
| 2 | C1-P2-C4-C5 128°; C4-C5-C6-C7 27°; C6-C7-C8-C9 -179° | 2.95 |
| 3 | C1-P2-C4-C5 121°; C4-C5-C6-C7 -26°; C6-C7-C8-C9 180° | 3.03 |
| 4 | C1-P2-C4-C5 129°; C4-C5-C6-C7 3°; C6-C7-C8-C9 180° | 3.09 |
| 5 | C1-P2-C4-C5 131°; C4-C5-C6-C7 180°; C6-C7-C8-C9 -2° | 3.58 |

**CP(C)/C=C/C=C/C=C/c1ccc(F)cc1**

| conformer | shape | energy above the lowest (kcal/mol) |
| --- | --- | --- |
| 1 | C1-P2-C4-C5 132°; C4-C5-C6-C7 -180°; C6-C7-C8-C9 -180°; C8-C9-C10-C11 2° | 0.00 |
| 2 | C1-P2-C4-C5 121°; C4-C5-C6-C7 179°; C6-C7-C8-C9 180°; C8-C9-C10-C11 178° | 0.20 |
| 3 | C1-P2-C4-C5 121°; C4-C5-C6-C7 -25°; C6-C7-C8-C9 179°; C8-C9-C10-C11 176° | 3.19 |
| 4 | C1-P2-C4-C5 122°; C4-C5-C6-C7 180°; C6-C7-C8-C9 26°; C8-C9-C10-C11 15° | 3.51 |
| 5 | C1-P2-C4-C5 -170°; C4-C5-C6-C7 -179°; C6-C7-C8-C9 24°; C8-C9-C10-C11 12° | 4.84 |

**CP(C)/C=C/C=C\C=C/c1ccc(F)cc1**

| conformer | shape | energy above the lowest (kcal/mol) |
| --- | --- | --- |
| 1 | C1-P2-C4-C5 130°; C4-C5-C6-C7 -179°; C6-C7-C8-C9 -173°; C8-C9-C10-C11 -142° | 0.00 |
| 2 | C1-P2-C4-C5 118°; C4-C5-C6-C7 169°; C6-C7-C8-C9 -48°; C8-C9-C10-C11 160° | 1.00 |
| 3 | C1-P2-C4-C5 120°; C4-C5-C6-C7 170°; C6-C7-C8-C9 -49°; C8-C9-C10-C11 161° | 1.01 |
| 4 | C1-P2-C4-C5 16°; C4-C5-C6-C7 -172°; C6-C7-C8-C9 46°; C8-C9-C10-C11 23° | 1.68 |

**CP(C)/C=C/C=C/C=C/c1ccc(N)cc1**

| conformer | shape | energy above the lowest (kcal/mol) |
| --- | --- | --- |
| 1 | C1-P2-C4-C5 -19°; C4-C5-C6-C7 -179°; C6-C7-C8-C9 -180°; C8-C9-C10-C11 -1°; C12-C13-N14-H31 -26° | 0.00 |
| 2 | C1-P2-C4-C5 21°; C4-C5-C6-C7 -179°; C6-C7-C8-C9 -178°; C8-C9-C10-C11 7°; C12-C13-N14-H31 -157° | 0.04 |
| 3 | C1-P2-C4-C5 126°; C4-C5-C6-C7 14°; C6-C7-C8-C9 180°; C8-C9-C10-C11 0°; C12-C13-N14-H31 157° | 2.80 |
| 4 | C1-P2-C4-C5 130°; C4-C5-C6-C7 -180°; C6-C7-C8-C9 24°; C8-C9-C10-C11 -171°; C12-C13-N14-H31 -26° | 3.01 |
| 5 | C1-P2-C4-C5 130°; C4-C5-C6-C7 -180°; C6-C7-C8-C9 -23°; C8-C9-C10-C11 170°; C12-C13-N14-H31 -156° | 3.02 |

**CP(C)/C=C/C=C/C=C\c1ccc(N)cc1**

| conformer | shape | energy above the lowest (kcal/mol) |
| --- | --- | --- |
| 1 | C1-P2-C4-C5 -131°; C4-C5-C6-C7 179°; C6-C7-C8-C9 174°; C8-C9-C10-C11 -36°; C12-C13-N14-H31 27° | 0.00 |
| 2 | C1-P2-C4-C5 -130°; C4-C5-C6-C7 -180°; C6-C7-C8-C9 176°; C8-C9-C10-C11 145°; C12-C13-N14-H31 26° | 0.00 |
| 3 | C1-P2-C4-C5 -127°; C4-C5-C6-C7 -179°; C6-C7-C8-C9 177°; C8-C9-C10-C11 144°; C12-C13-N14-H31 -26° | 0.02 |
| 4 | C1-P2-C4-C5 121°; C4-C5-C6-C7 -179°; C6-C7-C8-C9 -35°; C8-C9-C10-C11 146°; C12-C13-N14-H31 -27° | 4.25 |

**CP(C)/C=C/C=C\C=C\c1ccc(N)cc1**

| conformer | shape | energy above the lowest (kcal/mol) |
| --- | --- | --- |
| 1 | C1-P2-C4-C5 131°; C4-C5-C6-C7 -179°; C6-C7-C8-C9 180°; C8-C9-C10-C11 -178°; C12-C13-N14-H31 -26° | 0.00 |
| 2 | C1-P2-C4-C5 -135°; C4-C5-C6-C7 179°; C6-C7-C8-C9 -179°; C8-C9-C10-C11 -174°; C12-C13-N14-H31 -156° | 0.05 |
| 3 | C1-P2-C4-C5 19°; C4-C5-C6-C7 179°; C6-C7-C8-C9 179°; C8-C9-C10-C11 -4°; C12-C13-N14-H31 27° | 0.28 |
| 4 | C1-P2-C4-C5 -125°; C4-C5-C6-C7 -41°; C6-C7-C8-C9 175°; C8-C9-C10-C11 0°; C12-C13-N14-H31 -27° | 2.83 |
| 5 | C1-P2-C4-C5 52°; C4-C5-C6-C7 -180°; C6-C7-C8-C9 180°; C8-C9-C10-C11 -177°; C12-C13-N14-H31 157° | 2.88 |